## Calculated conformers (gas phase, atoms numbered as in the SMILES, hydrogens last, machine-learned potential, ±0.4 kJ/mol)

### C/C=C\C(C#N)=C/n1nnc(OCN)n1

conformer,shape,relative energy (kJ/mol)
1,C2-C3-C4-C5 26°; C4-C7-N8-N9 179°; N10-C11-O12-C13 -3°; C11-O12-C13-N14 71°; O12-C13-N14-H24 -67°,0.0
2,C2-C3-C4-C5 -27°; C4-C7-N8-N9 -3°; N10-C11-O12-C13 0°; C11-O12-C13-N14 70°; O12-C13-N14-H24 -68°,3.8
3,C2-C3-C4-C5 28°; C4-C7-N8-N9 180°; N10-C11-O12-C13 180°; C11-O12-C13-N14 -180°; O12-C13-N14-H24 -62°,6.1
4,C2-C3-C4-C5 -23°; C4-C7-N8-N9 -179°; N10-C11-O12-C13 1°; C11-O12-C13-N14 -180°; O12-C13-N14-H24 -62°,6.1

### C/C=C\C(C#N)=C\n1nnc(OCN)n1

conformer,shape,relative energy (kJ/mol)
1,C2-C3-C4-C5 -15°; C4-C7-N8-N9 -167°; N10-C11-O12-C13 -175°; C11-O12-C13-N14 -68°; O12-C13-N14-H24 72°,0.0
2,C2-C3-C4-C5 16°; C4-C7-N8-N9 167°; N10-C11-O12-C13 176°; C11-O12-C13-N14 69°; O12-C13-N14-H24 -72°,0.0
3,C2-C3-C4-C5 140°; C4-C7-N8-N9 166°; N10-C11-O12-C13 175°; C11-O12-C13-N14 69°; O12-C13-N14-H24 -71°,2.2
4,C2-C3-C4-C5 134°; C4-C7-N8-N9 -171°; N10-C11-O12-C13 -175°; C11-O12-C13-N14 -68°; O12-C13-N14-H24 72°,3.7
5,C2-C3-C4-C5 138°; C4-C7-N8-N9 176°; N10-C11-O12-C13 180°; C11-O12-C13-N14 179°; O12-C13-N14-H24 61°,10.0

### CC(=O)N[C@@H](CC[C@@H]1CN[C@@H](S(N)(=O)=O)C1)c1ncn[nH]1

conformer,shape,relative energy (kJ/mol)
1,C1-C2-N4-C5 175°; C2-N4-C5-C6 118°; N4-C5-C6-C7 -54°; C5-C6-C7-C8 -55°; C6-C7-C8-C9 -65°; hydrogen bond N13-H···O3 2.07 Å,0.0
2,C1-C2-N4-C5 178°; C2-N4-C5-C6 162°; N4-C5-C6-C7 -169°; C5-C6-C7-C8 -178°; C6-C7-C8-C9 -71°; hydrogen bond N21-H···O3 2.11 Å,2.5
3,C1-C2-N4-C5 -179°; C2-N4-C5-C6 161°; N4-C5-C6-C7 -175°; C5-C6-C7-C8 51°; C6-C7-C8-C9 170°; hydrogen bond N21-H···O3 2.13 Å,11.4
4,C1-C2-N4-C5 -180°; C2-N4-C5-C6 161°; N4-C5-C6-C7 -57°; C5-C6-C7-C8 -54°; C6-C7-C8-C9 -62°; hydrogen bond N21-H···O3 2.12 Å,13.1
5,C1-C2-N4-C5 -179°; C2-N4-C5-C6 -60°; N4-C5-C6-C7 -52°; C5-C6-C7-C8 -66°; C6-C7-C8-C9 -162°; hydrogen bond N21-H···O3 2.03 Å,14.6